One bond to hydrogen stretched or pressed, calculated positions (Å) and forces (eV/Å, ±0.009). Atoms in the order of the SMILES, hydrogens last

| molecule | bond | relaxed length (Å) | length (Å) | force on H, away from its neighbour (eV/Å) | energy above the relaxed shape (eV) |
| --- | --- | --- | --- | --- | --- |
| O=C(O)C[C@H]1CC[C@@H]1O | C8–H18 | 1.098 | 1.010 | 3.506 | 0.141 |

O=C(O)C[C@H]1CC[C@@H]1O:

atom x y z Fx Fy Fz
O1 -1.050 2.202 -0.351 0.076 0.003 0.012
C2 0.144 2.191 -0.169 -0.078 0.011 -0.014
O3 0.862 3.325 -0.091 0.027 -0.035 0.002
C4 0.994 0.966 0.023 0.015 0.032 0.023
C5 0.292 -0.305 -0.392 -0.043 -0.069 -0.072
C6 0.905 -1.664 0.015 0.004 0.008 0.014
C7 -0.534 -2.194 0.218 0.014 -0.015 -0.058
C8 -0.990 -0.739 0.352 -0.016 -1.015 -3.126
O9 -2.235 -0.442 -0.211 -0.130 -0.001 -0.087
H10 0.237 4.053 -0.193 -0.024 0.022 -0.003
H11 1.934 1.113 -0.509 -0.002 -0.003 0.006
H12 1.248 0.932 1.087 0.003 -0.001 -0.014
H13 0.073 -0.300 -1.461 0.018 0.005 -0.002
H14 1.537 -2.171 -0.710 0.007 0.001 0.002
H15 1.441 -1.585 0.961 -0.004 -0.003 -0.014
H16 -0.932 -2.612 -0.704 0.002 -0.016 -0.002
H17 -0.726 -2.872 1.046 -0.003 0.009 -0.005
H18 -0.939 -0.439 1.315 0.139 1.049 3.343
H19 -2.261 0.516 -0.310 -0.005 0.018 -0.007